Reaction enthalpies from bond strengths (calculated, isolated molecules, 298.15 K, bond dissociation enthalpies in kJ/mol, ±2 kJ/mol)

CS(=O)(=O)NCC#N + F (hydrogen fluoride) -> N#CCF + CS(N)(=O)=O: ΔH 37 kJ/mol
  broken: C-N in CS(=O)(=O)NCC#N 323, F-H in F (hydrogen fluoride) 570
  formed: C-F in N#CCF 413, N-H in CS(N)(=O)=O 443